Distorted molecules: computed positions (Å), relaxed positions (Å), forces (kJ/mol/Å, ±0.9) and work on the way back, half of force times distance (kJ/mol); atoms in the order of the SMILES, hydrogens last

O=N[C@H](Cl)CS

| atom | x (Å) | y (Å) | z (Å) | x0 (Å) | y0 (Å) | z0 (Å) | Fx (kJ/mol/Å) | Fy (kJ/mol/Å) | Fz (kJ/mol/Å) | work (kJ/mol) |
| --- | --- | --- | --- | --- | --- | --- | --- | --- | --- | --- |
| O1 | 0.470 | 1.868 | 1.378 | 0.428 | 1.939 | 1.490 | -262.4 | 583.2 | 682.3 | 64.4 |
| N2 | 0.873 | 1.155 | 0.630 | 0.845 | 1.390 | 0.515 | 403.0 | -380.7 | -536.4 | -19.5 |
| C3 | -0.109 | 0.740 | -0.354 | -0.177 | 0.697 | -0.336 | -30.8 | -454.1 | 136.3 | 12.0 |
| Cl4 | -1.688 | 0.774 | 0.267 | -1.816 | 0.766 | 0.306 | -170.3 | 50.6 | 19.5 | 11.1 |
| C5 | 0.320 | -0.687 | -0.632 | 0.305 | -0.723 | -0.574 | 9.4 | 98.5 | 578.6 | 14.9 |
| S6 | 0.554 | -1.820 | 0.894 | 0.461 | -1.716 | 0.928 | -133.8 | 107.7 | -77.3 | 10.5 |
| H7 | 0.004 | 1.155 | -1.262 | -0.164 | 1.256 | -1.273 | 25.8 | 241.4 | -275.2 | 11.5 |
| H8 | -0.166 | -1.199 | -1.288 | -0.347 | -1.214 | -1.292 | -371.0 | -268.0 | -365.9 | 36.3 |
| H9 | 1.227 | -0.623 | -1.020 | 1.307 | -0.674 | -0.996 | 426.6 | 28.8 | -128.4 | 14.8 |
| H10 | -0.777 | -1.772 | 1.280 | -0.841 | -1.721 | 1.233 | 103.4 | -7.2 | -33.6 | -2.7 |

Sum of the work: 153.4 kJ/mol. Energy above the relaxed shape: 159.2 kJ/mol

CN(/C=C\c1cccs1)CF

| atom | x (Å) | y (Å) | z (Å) | x0 (Å) | y0 (Å) | z0 (Å) | Fx (kJ/mol/Å) | Fy (kJ/mol/Å) | Fz (kJ/mol/Å) | work (kJ/mol) |
| --- | --- | --- | --- | --- | --- | --- | --- | --- | --- | --- |
| C1 | 0.145 | -2.492 | 1.454 | 0.047 | -2.563 | 1.365 | -1387.0 | 111.4 | -185.7 | 72.3 |
| N2 | -0.415 | -1.255 | 0.617 | -0.417 | -1.338 | 0.726 | 166.1 | -271.3 | 816.4 | 55.6 |
| C3 | -0.297 | -1.370 | -0.690 | -0.339 | -1.381 | -0.690 | 7.3 | -177.6 | -412.3 | 0.8 |
| C4 | 0.191 | -0.370 | -1.456 | 0.041 | -0.330 | -1.427 | -67.2 | 189.5 | 641.0 | 18.1 |
| C5 | 0.426 | 0.992 | -0.815 | 0.489 | 0.969 | -0.963 | 85.7 | 30.8 | -370.7 | 29.8 |
| C6 | 0.748 | 2.112 | -1.766 | 0.833 | 2.018 | -1.784 | -75.8 | -509.8 | -167.7 | 22.2 |
| C7 | 1.289 | 3.204 | -1.228 | 1.284 | 3.162 | -1.081 | 134.2 | 195.3 | 625.1 | 41.5 |
| C8 | 1.467 | 2.878 | 0.241 | 1.277 | 2.968 | 0.272 | -110.5 | 185.4 | -131.5 | 16.8 |
| S9 | 0.796 | 1.380 | 0.807 | 0.727 | 1.402 | 0.695 | 59.1 | 105.6 | -184.4 | 9.4 |
| C10 | -1.616 | -0.914 | 1.296 | -1.639 | -0.848 | 1.236 | 105.7 | 379.9 | -340.4 | 21.5 |
| F11 | -2.671 | -1.618 | 1.089 | -2.700 | -1.753 | 1.046 | -463.8 | -571.6 | -169.8 | 49.0 |
| H12 | -0.607 | -3.474 | 0.998 | -0.537 | -3.436 | 1.058 | 204.7 | 242.2 | 154.4 | 16.4 |
| H13 | 0.027 | -2.455 | 2.492 | -0.033 | -2.453 | 2.444 | -61.3 | 70.3 | 131.3 | -1.2 |
| H14 | 0.965 | -2.748 | 1.250 | 1.091 | -2.726 | 1.108 | 1166.5 | -295.6 | -329.8 | 93.7 |
| H15 | -0.556 | -2.376 | -1.159 | -0.602 | -2.317 | -1.172 | 26.9 | 116.8 | 41.0 | 2.6 |
| H16 | -0.007 | -0.357 | -2.413 | 0.027 | -0.446 | -2.503 | -24.0 | -11.7 | -485.0 | 21.9 |
| H17 | 0.863 | 1.802 | -2.865 | 0.762 | 1.954 | -2.859 | -81.3 | 70.1 | 155.0 | 9.9 |
| H18 | 1.471 | 4.302 | -1.433 | 1.598 | 4.080 | -1.552 | -12.0 | -179.2 | -58.9 | 22.6 |
| H19 | 1.512 | 3.677 | 0.987 | 1.568 | 3.663 | 1.042 | 40.1 | -27.5 | -18.8 | 0.8 |
| H20 | -1.965 | -0.099 | 0.714 | -1.917 | 0.071 | 0.726 | 56.0 | 244.5 | 28.6 | 22.3 |
| H21 | -1.790 | -0.835 | 2.309 | -1.560 | -0.697 | 2.311 | 230.5 | 102.7 | 262.4 | 33.9 |

Sum of the work: 559.9 kJ/mol. Energy above the relaxed shape: 555.7 kJ/mol